**Computed enthalpies of isomers of C13H18N4O (gas phase, 298.15 K, ±0.012 eV)**

isomer: relative enthalpy (eV)
O=C(Nc1ccccn1)N[C@@H]1CCN[C@@H]2CC[C@@H]21: 0.000
O=C(Nc1ccccn1)N[C@@H]1CCN[C@H]2CC[C@H]21: 0.109
O=C(Nc1ccccn1)N[C@@H]1CCN[C@@H]2CC[C@H]21: 0.267
O=C(Nc1ccccn1)N[C@@H]1CCN[C@H]2CC[C@@H]21: 0.277